Conformers, calculated (gas phase, atoms numbered as in the SMILES, hydrogens last, ±0.1 kcal/mol)

C=CCN(C=O)COc1ccccc1:

conformer,shape,energy above the lowest (kcal/mol)
1,C1-C2-C3-N4 117°; C2-C3-N4-C5 113°; C3-N4-C5-O6 -179°; C3-N4-C7-O8 -57°; N4-C7-O8-C9 -70°,0.00
2,C1-C2-C3-N4 -5°; C2-C3-N4-C5 84°; C3-N4-C5-O6 178°; C3-N4-C7-O8 63°; N4-C7-O8-C9 77°,0.81
3,C1-C2-C3-N4 117°; C2-C3-N4-C5 119°; C3-N4-C5-O6 -6°; C3-N4-C7-O8 -73°; N4-C7-O8-C9 175°,1.15
4,C1-C2-C3-N4 117°; C2-C3-N4-C5 121°; C3-N4-C5-O6 -6°; C3-N4-C7-O8 -72°; N4-C7-O8-C9 172°,1.16
5,C1-C2-C3-N4 -10°; C2-C3-N4-C5 106°; C3-N4-C5-O6 -4°; C3-N4-C7-O8 -75°; N4-C7-O8-C9 176°,1.67

C=CCN(C=O)C[Si](C)(C)C:

conformer,shape,energy above the lowest (kcal/mol)
1,C1-C2-C3-N4 118°; C2-C3-N4-C5 118°; C3-N4-C5-O6 178°; C3-N4-C7-Si8 125°; N4-C7-Si8-C9 -139°,0.00
2,C1-C2-C3-N4 -10°; C2-C3-N4-C5 96°; C3-N4-C5-O6 -175°; C3-N4-C7-Si8 -95°; N4-C7-Si8-C9 62°,0.01
3,C1-C2-C3-N4 -126°; C2-C3-N4-C5 92°; C3-N4-C5-O6 -174°; C3-N4-C7-Si8 -96°; N4-C7-Si8-C9 -180°,1.47
4,C1-C2-C3-N4 -126°; C2-C3-N4-C5 64°; C3-N4-C5-O6 -179°; C3-N4-C7-Si8 84°; N4-C7-Si8-C9 166°,2.43

C=CCN(C=O)Cc1ccc(C)cc1:

conformer,shape,energy above the lowest (kcal/mol)
1,C1-C2-C3-N4 -122°; C2-C3-N4-C5 -125°; C3-N4-C5-O6 -172°; C3-N4-C7-C8 67°; N4-C7-C8-C9 68°,0.00
2,C1-C2-C3-N4 -122°; C2-C3-N4-C5 -125°; C3-N4-C5-O6 -172°; C3-N4-C7-C8 70°; N4-C7-C8-C9 71°,0.02
3,C1-C2-C3-N4 11°; C2-C3-N4-C5 -107°; C3-N4-C5-O6 -176°; C3-N4-C7-C8 72°; N4-C7-C8-C9 66°,0.30
4,C1-C2-C3-N4 11°; C2-C3-N4-C5 -108°; C3-N4-C5-O6 -175°; C3-N4-C7-C8 75°; N4-C7-C8-C9 69°,0.32
5,C1-C2-C3-N4 130°; C2-C3-N4-C5 120°; C3-N4-C5-O6 180°; C3-N4-C7-C8 87°; N4-C7-C8-C9 60°,1.24

C=CCN(C=O)Cc1ccc(OC)cc1:

conformer,shape,energy above the lowest (kcal/mol)
1,C1-C2-C3-N4 122°; C2-C3-N4-C5 124°; C3-N4-C5-O6 172°; C3-N4-C7-C8 -68°; N4-C7-C8-C9 112°,0.00
2,C1-C2-C3-N4 118°; C2-C3-N4-C5 113°; C3-N4-C5-O6 -1°; C3-N4-C7-C8 -62°; N4-C7-C8-C9 126°,0.23
3,C1-C2-C3-N4 -11°; C2-C3-N4-C5 108°; C3-N4-C5-O6 176°; C3-N4-C7-C8 -74°; N4-C7-C8-C9 111°,0.29
4,C1-C2-C3-N4 10°; C2-C3-N4-C5 -108°; C3-N4-C5-O6 -176°; C3-N4-C7-C8 72°; N4-C7-C8-C9 63°,0.37

CC#CCN(C=O)CC(N)=O:

conformer,shape,energy above the lowest (kcal/mol)
1,C3-C4-N5-C6 -118°; C4-N5-C6-O7 173°; C4-N5-C8-C9 -92°; N5-C8-C9-N10 -55°; C8-C9-N10-H20 -176°; hydrogen bond N10-H···O7 2.03 Å,0.00
2,C3-C4-N5-C6 116°; C4-N5-C6-O7 174°; C4-N5-C8-C9 -91°; N5-C8-C9-N10 -75°; C8-C9-N10-H20 9°; hydrogen bond N10-H···O7 2.09 Å,0.15
3,C3-C4-N5-C6 -116°; C4-N5-C6-O7 -174°; C4-N5-C8-C9 91°; N5-C8-C9-N10 77°; C8-C9-N10-H20 -172°; hydrogen bond N10-H···O7 2.09 Å,0.15

CC#CCN(C=O)CCCl:

conformer,shape,energy above the lowest (kcal/mol)
1,C3-C4-N5-C6 -110°; C4-N5-C6-O7 177°; C4-N5-C8-C9 108°; N5-C8-C9-Cl10 -63°,0.00
2,C3-C4-N5-C6 142°; C4-N5-C6-O7 -4°; C4-N5-C8-C9 -59°; N5-C8-C9-Cl10 -60°,0.59
3,C3-C4-N5-C6 -116°; C4-N5-C6-O7 179°; C4-N5-C8-C9 -101°; N5-C8-C9-Cl10 179°,0.72
4,C3-C4-N5-C6 -110°; C4-N5-C6-O7 179°; C4-N5-C8-C9 101°; N5-C8-C9-Cl10 -177°,1.23
5,C3-C4-N5-C6 105°; C4-N5-C6-O7 -1°; C4-N5-C8-C9 83°; N5-C8-C9-Cl10 179°,1.56